Vibrations (calculated, isolated molecules, harmonic)

O=C(C=C(O)O)CCCO, C6H10O4

Harmonic vibrations (cm^-1): 22, 64, 101, 169, 211, 232, 249, 317, 383, 441, 467, 501, 557, 582, 633, 728, 749, 790, 822, 891, 944, 967, 1004, 1055, 1079, 1098, 1122, 1162, 1195, 1210, 1242, 1278, 1306, 1354, 1379, 1407, 1422, 1457, 1480, 1489, 1513, 1535, 1633, 1722, 2469, 2997, 3036, 3051, 3087, 3093, 3108, 3257, 3754, 3792
Zero-point energy: 428 kJ/mol
Entropy at 298.15 K (vibrations below 60 cm^-1 counted as 60): 414.9 J/(mol K)
Rotational constants (GHz): 2.746, 0.693, 0.625

CC[C@H]1CCC[C@H](NC(C)=O)N1, C9H18N2O

Harmonic vibrations (cm^-1): 38, 57, 60, 80, 110, 170, 200, 220, 241, 269, 340, 358, 393, 406, 453, 477, 497, 529, 618, 634, 732, 760, 828, 839, 870, 880, 928, 949, 955, 1002, 1014, 1034, 1050, 1060, 1070, 1076, 1129, 1143, 1173, 1182, 1217, 1240, 1267, 1294, 1304, 1320, 1351, 1369, 1378, 1388, 1391, 1400, 1409, 1419, 1426, 1476, 1480, 1485, 1489, 1491, 1501, 1504, 1508, 1525, 1548, 1732, 2910, 3015, 3027, 3032, 3036, 3048, 3056, 3072, 3078, 3083, 3083, 3102, 3110, 3117, 3140, 3149, 3534, 3652
Zero-point energy: 712 kJ/mol
Entropy at 298.15 K (vibrations below 60 cm^-1 counted as 60): 474.2 J/(mol K)
Rotational constants (GHz): 1.103, 0.759, 0.534

C#Cc1cnc2c(n1)[C@H]1CC[C@@](C(=O)O)([N+](=O)[O-])[C@@H]1C2, C13H11N3O4

Harmonic vibrations (cm^-1): 35, 41, 57, 81, 95, 99, 138, 156, 164, 183, 237, 280, 287, 316, 373, 390, 406, 436, 451, 457, 471, 523, 550, 571, 600, 631, 638, 647, 670, 676, 704, 720, 736, 786, 793, 806, 834, 842, 913, 936, 952, 968, 990, 1017, 1035, 1078, 1090, 1102, 1143, 1169, 1178, 1195, 1216, 1233, 1242, 1253, 1272, 1287, 1310, 1319, 1340, 1343, 1360, 1381, 1398, 1425, 1434, 1462, 1484, 1485, 1513, 1594, 1607, 1612, 1822, 2172, 2994, 3036, 3047, 3069, 3094, 3132, 3136, 3152, 3198, 3460, 3767
Zero-point energy: 606 kJ/mol
Entropy at 298.15 K (vibrations below 60 cm^-1 counted as 60): 546.2 J/(mol K)
Rotational constants (GHz): 0.857, 0.191, 0.184

NC[C@H](O)C[C@H]1CCCOC1, C8H17NO2

Harmonic vibrations (cm^-1): 32, 71, 96, 146, 190, 233, 243, 278, 285, 337, 362, 433, 446, 467, 500, 546, 581, 682, 819, 842, 856, 870, 885, 903, 941, 957, 981, 998, 1035, 1056, 1074, 1098, 1121, 1142, 1156, 1161, 1199, 1216, 1223, 1252, 1280, 1307, 1314, 1334, 1348, 1352, 1361, 1382, 1392, 1405, 1408, 1417, 1426, 1446, 1477, 1484, 1493, 1500, 1506, 1512, 1661, 2961, 2969, 3000, 3002, 3011, 3014, 3035, 3041, 3056, 3065, 3086, 3098, 3103, 3150, 3522, 3610, 3728
Zero-point energy: 670 kJ/mol
Entropy at 298.15 K (vibrations below 60 cm^-1 counted as 60): 438.0 J/(mol K)
Rotational constants (GHz): 2.598, 0.514, 0.462